# Bond strengths (calculated, gas phase, 298.15 K, machine-learned potential, ±1.9 kJ/mol)

## CCCC#CC(C)=O

bond: radicals formed | bond dissociation enthalpy (kJ/mol)
C-C: [CH2]CC + [C]#CC(C)=O | 524
C-C: [C]#CCCC + C[C]=O | 484
C-H: [CH2]CCC#CC(C)=O + [H] | 426
C-H: C[CH]CC#CC(C)=O + [H] | 418
C-H: [CH2]C(=O)C#CCCC + [H] | 402
C-C: [CH3] + [CH2]CC#CC(C)=O | 380
C-H: CC[CH]C#CC(C)=O + [H] | 366
C-C: CCCC#C[C]=O + [CH3] | 349
C-C: [CH2]C + [CH2]C#CC(C)=O | 324

## CCCC#CCCl

C-C: [CH2]CC + [C]#CCCl | 528
C-C: [C]#CCCC + [CH2]Cl | 502
C-H: [CH2]CCC#CCCl + [H] | 426
C-H: C[CH]CC#CCCl + [H] | 419
C-C: [CH3] + [CH2]CC#CCCl | 380
C-H: CC[CH]C#CCCl + [H] | 372
C-H: CCCC#C[CH]Cl + [H] | 363
C-C: [CH2]C + [CH2]C#CCCl | 327
C-Cl: [CH2]C#CCCC + [Cl] | 294

## CCCC#CCOC

C-C: [CH2]CC + [C]#CCOC | 522
C-C: [C]#CCCC + [CH2]OC | 498
C-H: [CH2]CCC#CCOC + [H] | 425
C-H: C[CH]CC#CCOC + [H] | 419
C-H: [CH2]OCC#CCCC + [H] | 405
C-C: [CH3] + [CH2]CC#CCOC | 380
C-H: CC[CH]C#CCOC + [H] | 371
C-O: CCCC#CC[O] + [CH3] | 354
C-H: CCCC#C[CH]OC + [H] | 351
C-C: [CH2]C + [CH2]C#CCOC | 327
C-O: [CH2]C#CCCC + C[O] | 302

## CCCC#CP(C)C

C-C: [CH2]CC + [C]#CP(C)C | 485
C-P: [C]#CCCC + C[P]C | 464
C-H: [CH2]CCC#CP(C)C + [H] | 425
C-H: C[CH]CC#CP(C)C + [H] | 419
C-H: [CH2]P(C)C#CCCC + [H] | 412
C-C: [CH3] + [CH2]CC#CP(C)C | 380
C-H: CC[CH]C#CP(C)C + [H] | 365
C-C: [CH2]C + [CH2]C#CP(C)C | 319
C-P: CCCC#C[P]C + [CH3] | 293